Proton affinities (computed, isolated molecules, 298.15 K, machine-learned potential, ±0.5 kcal/mol)

**CC(C)CC(=O)C=CCC#N**

ion formed: atom; proton affinity (kcal/mol)
CC(C)CC(=[OH+])C=CCC#N: O; 201.4
CC(C)CC(=O)C=CCC#[NH+]: N; 195.9

**COP(=O)(OC)OCCSC**

COP(=[OH+])(OC)OCCSC: O; 219.2
COP(=O)(OC)OCC[SH+]C: S; 208.6
COP(=O)(OCCSC)[OH+]C: O; 201.8
COP(=O)(OC)[OH+]CCSC: O; 195.0

**CC(C)(C)COC(=O)COP(=O)(O)O**

CC(C)(C)COC(=O)COP(O)(O)=[OH+]: O; 212.5
CC(C)(C)COC(=[OH+])COP(=O)(O)O: O; 211.7

**FC(F)(F)ON1CC1C1CC1**

FC(F)(F)O[NH+]1CC1C1CC1: N; 203.0
FC(F)(F)[OH+]N1CC1C1CC1: O; 167.3

**O=C1OC(O)CC1O**

OC1CC(O)C(=[OH+])O1: O; 198.0
O=C1OC([OH2+])CC1O: O; 184.7
O=C1OC(O)CC1[OH2+]: O; 181.5

**C1CCC2SC2CC1**

C1CCC2[SH+]C2CC1: S; 204.4

**N#CCC=NCC(=O)O**

N#CCC=[NH+]CC(=O)O: N; 212.4
N#CCC=NCC(O)=[OH+]: O; 200.1
[NH+]#CCC=NCC(=O)O: N; 192.3

**CC(=O)NC1CC1C(C)=O**

CC(=O)C1CC1NC(C)=[OH+]: O; 216.9

**CC(=O)c1cc([N+](=O)[O-])cc(S(C)(=O)=O)c1**

CC(=[OH+])c1cc([N+](=O)[O-])cc(S(C)(=O)=O)c1: O; 190.9
CC(=O)c1cc([N+](=O)[O-])cc(S(C)(=O)=[OH+])c1: O; 189.4

**COCc1cnco1**

COCc1c[nH+]co1: N; 214.9
C[OH+]Cc1cnco1: O; 190.2

**C1CCOCSCC1**

C1CCOC[SH+]CC1: S; 204.7
C1CC[OH+]CSCC1: O; 198.0